Conformers of C=CCC/N=C/c1ccc(N)cc1, computed (gas phase, atoms numbered as in the SMILES, hydrogens last, from a machine-learned potential, ±0.1 kcal/mol)

conformer: shape | relative energy (kcal/mol)
- 1: C1-C2-C3-C4 117°; C2-C3-C4-N5 63°; C3-C4-N5-C6 -121°; N5-C6-C7-C8 -180°; C9-C10-N11-H24 -26° | 0.00
- 2: C1-C2-C3-C4 -109°; C2-C3-C4-N5 71°; C3-C4-N5-C6 -110°; N5-C6-C7-C8 0°; C9-C10-N11-H24 -158° | 0.27
- 3: C1-C2-C3-C4 -120°; C2-C3-C4-N5 -175°; C3-C4-N5-C6 -122°; N5-C6-C7-C8 -2°; C9-C10-N11-H24 -26° | 0.30
- 4: C1-C2-C3-C4 116°; C2-C3-C4-N5 -179°; C3-C4-N5-C6 -123°; N5-C6-C7-C8 177°; C9-C10-N11-H24 157° | 0.46
- 5: C1-C2-C3-C4 -121°; C2-C3-C4-N5 -61°; C3-C4-N5-C6 -120°; N5-C6-C7-C8 1°; C9-C10-N11-H24 157° | 0.53